Bond dissociation enthalpies (computed, isolated molecules, 298.15 K, some bonds left out, from a machine-learned potential, ±0.5 kcal/mol)

CC(=O)NC(=Cc1nn[nH]n1)c1cnc(C)c2c1CC(C(=O)O)O2:

bond: radicals formed; bond dissociation enthalpy (kcal/mol)
- C-C: methyl radical ([CH3]) + Cc1ncc(C(=Cc2nn[nH]n2)N[C]=O)c2c1OC(C(=O)O)C2; 89.1
- C-N: acetyl radical (C[C]=O) + Cc1ncc(C([NH])=Cc2nn[nH]n2)c2c1OC(C(=O)O)C2; 81.5
- C-N: CC([NH])=O + Cc1ncc([C]=Cc2nn[nH]n2)c2c1OC(C(=O)O)C2; 105.6
- C-C: [CH]=C(NC(C)=O)c1cnc(C)c2c1CC(C(=O)O)O2 + [c]1nn[nH]n1; 132.7
- C-C: CC(=O)NC(=Cc1nn[nH]n1)c1cn[c]c2c1CC(C(=O)O)O2 + methyl radical ([CH3]); 102.1
- C-C: CC(=O)NC(=Cc1nn[nH]n1)c1cnc(C)c2c1C[CH]O2 + O=[C]O; 85.5
- C-O: CC(=O)NC(=Cc1nn[nH]n1)c1cnc(C)c2c1CC([C]=O)O2 + hydroxyl radical ([OH]); 108.5
- C-H: [CH2]C(=O)NC(=Cc1nn[nH]n1)c1cnc(C)c2c1CC(C(=O)O)O2 + hydrogen atom ([H]); 98.1
- N-H: CC(=O)[N]C(=Cc1nn[nH]n1)c1cnc(C)c2c1CC(C(=O)O)O2 + hydrogen atom ([H]); 96.1
- C-H: CC(=O)NC(=[C]c1nn[nH]n1)c1cnc(C)c2c1CC(C(=O)O)O2 + hydrogen atom ([H]); 115.4
- N-H: CC(=O)NC(=CC1=N[N]N=N1)c1cnc(C)c2c1CC(C(=O)O)O2 + hydrogen atom ([H]); 95.9
- C-H: CC(=O)NC(=Cc1nn[nH]n1)c1[c]nc(C)c2c1CC(C(=O)O)O2 + hydrogen atom ([H]); 107.6
- C-H: [CH2]c1ncc(C(=Cc2nn[nH]n2)NC(C)=O)c2c1OC(C(=O)O)C2 + hydrogen atom ([H]); 90.0
- C-H: CC(=O)NC(=Cc1nn[nH]n1)c1cnc(C)c2c1C[C](C(=O)O)O2 + hydrogen atom ([H]); 85.3
- O-H: CC(=O)NC(=Cc1nn[nH]n1)c1cnc(C)c2c1CC(C([O])=O)O2 + hydrogen atom ([H]); 109.9

CC(C)CC(CO)C(=O)NCBr:

- C-C: methyl radical ([CH3]) + C[CH]CC(CO)C(=O)NCBr; 88.3
- C-C: isopropyl radical (C[CH]C) + [CH2]C(CO)C(=O)NCBr; 88.2
- C-C: [CH2]C(C)C + O=C([CH]CO)NCBr; 84.8
- C-C: CC(C)C[CH]C(=O)NCBr + [CH2]O; 81.2
- C-O: [CH2]C(CC(C)C)C(=O)NCBr + hydroxyl radical ([OH]); 96.5
- C-C: CC(C)C[CH]CO + O=[C]NCBr; 90.9
- C-N: CC(C)CC([C]=O)CO + [NH]CBr; 98.1
- C-N: CC(C)CC(CO)C([NH])=O + [CH2]Br; 97.7
- C-Br: [CH2]NC(=O)C(CO)CC(C)C + bromine atom ([Br]); 64.6
- C-H: [CH2]C(C)CC(CO)C(=O)NCBr + hydrogen atom ([H]); 102.0
- C-H: C[C](C)CC(CO)C(=O)NCBr + hydrogen atom ([H]); 96.6
- C-H: CC(C)[CH]C(CO)C(=O)NCBr + hydrogen atom ([H]); 99.3
- C-H: CC(C)C[C](CO)C(=O)NCBr + hydrogen atom ([H]); 92.6
- C-H: CC(C)CC([CH]O)C(=O)NCBr + hydrogen atom ([H]); 94.2
- O-H: CC(C)CC(C[O])C(=O)NCBr + hydrogen atom ([H]); 105.9
- N-H: CC(C)CC(CO)C(=O)[N]CBr + hydrogen atom ([H]); 109.6
- C-H: CC(C)CC(CO)C(=O)N[CH]Br + hydrogen atom ([H]); 96.3

CN(C)CCCC#N:

- C-N: methyl radical ([CH3]) + C[N]CCCC#N; 77.7
- C-N: C[N]C + [CH2]CCC#N; 80.5
- C-C: [CH2]N(C)C + [CH2]CC#N; 83.5
- C-C: [CH2]CN(C)C + [CH2]C#N; 84.2
- C-C: [CH2]CCN(C)C + [C]#N; 122.3
- C-H: [CH2]N(C)CCCC#N + hydrogen atom ([H]); 92.4
- C-H: CN(C)[CH]CCC#N + hydrogen atom ([H]); 92.5
- C-H: CN(C)C[CH]CC#N + hydrogen atom ([H]); 100.4
- C-H: CN(C)CC[CH]C#N + hydrogen atom ([H]); 93.3